## Electron affinities of radicals (computed, isolated molecules, 298.15 K, ±0.02 eV)

radical	anion	electron affinity (eV)
COc1ccc([S])nc1	COc1ccc([S-])nc1	2.397
Cc1nccc([NH])n1	Cc1nccc([NH-])n1	2.597
CCCC=C[CH]C(N)=O	CCCC=C[CH-]C(N)=O	1.546
CCCC=CCC([NH])=O	CCCC=CCC([NH-])=O	2.929